Electron affinities of radicals, computed (isolated molecules, 298.15 K, machine-learned potential, ±1.9 kJ/mol):

{"radical": "O=C(O)[CH]P(=O)(O)O", "anion": "O=C(O)[CH-]P(=O)(O)O", "electron_affinity_kj_per_mol": 319.4}
{"radical": "[O]P(=O)(O)CC(=O)O", "anion": "O=C(O)CP(=O)([O-])O", "electron_affinity_kj_per_mol": 484.9}
{"radical": "C[C](C#N)C(N)=O", "anion": "C[C-](C#N)C(N)=O", "electron_affinity_kj_per_mol": 234.0}
{"radical": "CC(C#N)C([NH])=O", "anion": "CC(C#N)C([NH-])=O", "electron_affinity_kj_per_mol": 331.7}
{"radical": "COC(=O)[CH]P(C)C", "anion": "COC(=O)[CH-]P(C)C", "electron_affinity_kj_per_mol": 193.1}
{"radical": "[S]c1nccc(Br)n1", "anion": "[S-]c1nccc(Br)n1", "electron_affinity_kj_per_mol": 300.6}